Geometry (computed, isolated molecules, Å, at the energy minimum)

C=CN[C@@](F)(NOB(O)O)N(N)c1ccoc1NO, C7H13BFN5O5:

Rotational constants (GHz): 0.591, 0.280, 0.258

32
C=CN[C@@](F)(NOB(O)O)N(N)c1ccoc1NO C7H13BFN5O5
C 1.024 2.963 1.221
C 1.369 1.675 1.167
N 0.855 0.760 0.248
C 0.779 -0.592 0.625
F 2.066 -1.062 0.885
N 0.115 -0.814 1.909
O -1.228 -0.345 1.731
B -1.613 0.529 2.736
O -2.855 1.052 2.561
O -0.840 0.827 3.806
N 0.159 -1.349 -0.409
N 0.152 -2.729 -0.086
C 0.416 -1.009 -1.753
C 1.586 -1.162 -2.574
C 1.238 -0.695 -3.795
O -0.054 -0.231 -3.791
C -0.530 -0.444 -2.544
N -1.844 -0.084 -2.250
O -1.861 0.880 -1.182
H 1.513 3.621 1.920
H 0.270 3.376 0.566
H 2.126 1.266 1.820
H 0.049 1.069 -0.280
H 0.013 -1.825 1.982
H -3.085 1.658 3.266
H 0.017 0.399 3.697
H 0.965 -3.186 -0.488
H -0.677 -3.131 -0.501
H 2.546 -1.555 -2.288
H 1.754 -0.617 -4.733
H -2.257 0.395 -3.040
H -2.167 0.361 -0.427

CN(C)[C@@H]1CC[C@@H](CN)C[C@H]1Cc1ccccc1, C16H26N2:

Rotational constants (GHz): 0.457, 0.285, 0.196

44
CN(C)[C@@H]1CC[C@@H](CN)C[C@H]1Cc1ccccc1 C16H26N2
C 2.154 0.885 3.335
N 0.980 0.459 2.599
C -0.216 1.024 3.194
C 1.108 0.693 1.157
C 1.054 2.165 0.736
C 1.310 2.327 -0.757
C 0.302 1.526 -1.571
C 0.540 1.653 -3.068
N 0.373 3.038 -3.511
C 0.333 0.064 -1.142
C 0.088 -0.124 0.354
C 0.127 -1.607 0.741
C -0.944 -2.416 0.064
C -0.649 -3.277 -0.992
C -1.653 -3.998 -1.632
C -2.975 -3.863 -1.225
C -3.284 -3.008 -0.172
C -2.276 -2.294 0.466
H 3.045 0.431 2.901
H 2.070 0.550 4.369
H 2.293 1.976 3.348
H -0.208 2.123 3.230
H -0.307 0.659 4.216
H -1.101 0.707 2.645
H 2.099 0.305 0.888
H 0.067 2.572 0.974
H 1.782 2.744 1.307
H 2.317 1.964 -0.996
H 1.276 3.376 -1.047
H -0.700 1.921 -1.355
H -0.119 0.950 -3.591
H 1.568 1.353 -3.288
H 0.626 3.130 -4.485
H -0.600 3.304 -3.441
H 1.315 -0.359 -1.394
H -0.407 -0.509 -1.706
H -0.916 0.259 0.572
H 1.111 -2.009 0.483
H 0.028 -1.686 1.823
H 0.379 -3.385 -1.314
H -1.402 -4.664 -2.445
H -3.757 -4.422 -1.720
H -4.309 -2.901 0.156
H -2.523 -1.638 1.292